Distorted molecules: computed positions (Å) and forces (eV/Å, ±0.009); atoms in the order of the SMILES, hydrogens last

COC(=O)[C@H]1CC[C@H](OC(C)=O)C1=O:

Energy above the relaxed shape: 1.29 eV

atom  x (Å)  y (Å)  z (Å)  Fx (eV/Å)  Fy (eV/Å)  Fz (eV/Å)
C1    2.07   2.66   2.85   0.00       -0.01      0.01
O2    0.86   2.09   2.35   0.02       0.01       0.00
C3    0.80   2.00   1.02   -0.08      -0.02      0.02
O4    1.66   2.40   0.28   0.04       0.01       -0.02
C5    -0.45  1.28   0.57   0.01       0.02       0.04
C6    -0.96  1.72   -0.80  -0.05      -0.01      -0.02
C7    -1.50  0.44   -1.45  0.11       0.09       0.03
C8    -0.47  -0.59  -1.04  -0.44      -0.12      0.05
O9    -0.94  -1.92  -1.13  1.56       0.26       -0.24
C10   0.16   -2.84  -1.30  -19.56     -5.51      3.10
C11   -0.57  -4.24  -1.18  1.26       0.79       -0.14
O12   1.18   -2.61  -1.46  16.92      4.11       -2.68
C13   -0.16  -0.22  0.41   -0.03      0.14       -0.11
O14   0.17   -0.98  1.27   0.07       -0.06      0.06
H15   2.92   2.06   2.55   -0.01      0.01       0.01
H16   2.20   3.67   2.48   0.01       0.01       0.00
H17   1.97   2.66   3.93   0.00       -0.01      -0.01
H18   -1.20  1.37   1.35   -0.01      0.01       0.01
H19   -0.13  2.11   -1.38  0.01       0.01       -0.01
H20   -1.72  2.50   -0.73  0.00       0.03       0.01
H21   -1.60  0.52   -2.53  -0.01      0.00       -0.01
H22   -2.47  0.16   -1.03  0.03       -0.01      0.00
H23   0.46   -0.47  -1.61  0.01       0.12       -0.02
H24   0.15   -4.97  -1.54  -0.09      -0.29      0.00
H25   -1.50  -4.30  -1.75  0.12       0.27       -0.08
H26   -0.80  -4.44  -0.14  0.10       0.15       -0.01

CSc1cccc(/C=C/C#N)c1:

Energy above the relaxed shape: 6.58 eV

atom  x (Å)  y (Å)  z (Å)  Fx (eV/Å)  Fy (eV/Å)  Fz (eV/Å)
C1    -2.30  1.77   1.75   -0.03      -2.68      -1.51
S2    -1.87  0.16   2.45   -1.28      -1.05      2.46
C3    -0.70  -0.63  1.47   -0.09      3.43       -2.84
C4    -0.22  -1.86  1.84   2.19       -0.83      -3.11
C5    0.72   -2.50  0.98   0.52       -0.41      1.11
C6    1.25   -1.78  -0.13  1.29       -3.87      -1.49
C7    0.77   -0.57  -0.61  -3.20      -1.41      6.96
C8    1.41   -0.04  -1.64  -6.53      10.92      -2.23
C9    0.75   1.21   -2.31  16.56      -11.64     -7.93
C10   1.48   1.72   -3.60  -11.09     -9.89      19.11
N11   1.93   2.21   -4.41  8.96       9.10       -15.87
C12   -0.29  0.03   0.28   1.19       0.49       -1.59
H13   -3.04  2.23   2.36   -0.41      0.24       0.50
H14   -1.36  2.20   1.77   1.17       1.81       -0.43
H15   -2.66  1.46   0.76   0.00       1.07       0.22
H16   -0.62  -2.32  2.65   -0.82      -1.34      2.23
H17   1.11   -3.55  1.30   -0.71      2.23       -0.93
H18   2.01   -2.37  -0.89  -1.74      1.51       2.30
H19   1.88   -0.42  -2.35  5.06       -4.18      -4.93
H20   0.14   1.63   -1.90  -11.93     8.83       7.27
H21   -0.72  1.09   -0.01  0.90       -2.32      0.69

OCCC=C=CCc1ccco1:

Energy above the relaxed shape: 0.51 eV

atom  x (Å)  y (Å)  z (Å)  Fx (eV/Å)  Fy (eV/Å)  Fz (eV/Å)
O1    -1.60  -0.90  0.69   -0.01      -0.04      -0.03
C2    -1.98  0.12   1.59   -0.01      0.00       0.03
C3    -1.18  0.11   2.88   0.02       0.01       0.00
C4    0.27   0.50   2.72   -0.01      -0.01      0.00
C5    0.83   0.82   1.59   -0.02      0.00       0.01
C6    1.38   1.09   0.43   -0.07      -0.10      -0.24
C7    2.00   0.02   -0.45  -1.02      -0.94      -0.81
C8    1.08   -0.34  -1.66  5.90       7.36       3.45
C9    0.37   -1.31  -2.00  -3.60      -5.01      -1.63
C10   -0.28  -0.93  -3.22  -0.44      0.12       -0.74
C11   0.15   0.32   -3.50  -0.09      0.03       -0.15
O12   1.02   0.76   -2.54  -0.50      -1.37      0.25
H13   -0.87  -0.59  0.15   0.01       0.03       0.03
H14   -1.90  1.10   1.11   0.00       0.01       -0.01
H15   -3.03  -0.06  1.82   0.01       0.01       -0.01
H16   -1.23  -0.89  3.31   0.00       0.01       0.00
H17   -1.66  0.79   3.59   0.00       -0.01      0.00
H18   0.87   0.52   3.63   0.00       -0.01      0.00
H19   1.38   2.10   0.05   0.01       0.00       0.01
H20   2.99   0.33   -0.77  -0.19      -0.06      -0.23
H21   2.10   -0.91  0.12   0.11       0.03       0.16
H22   0.27   -2.24  -1.46  -0.06      -0.02      -0.05
H23   -0.97  -1.51  -3.80  0.00       0.00       -0.01
H24   -0.05  1.01   -4.30  -0.05      -0.05      -0.04

CC(=O)CC(=O)O:

Energy above the relaxed shape: 0.29 eV

atom  x (Å)  y (Å)  z (Å)  Fx (eV/Å)  Fy (eV/Å)  Fz (eV/Å)
C1    -0.65  1.58   1.09   -1.50      -1.08      -3.96
C2    -0.57  0.19   0.38   0.00       0.60       2.18
O3    -1.41  -0.66  0.60   0.10       0.31       -0.39
C4    0.68   -0.06  -0.41  -0.64      -1.10      -0.16
C5    0.87   -1.43  -1.07  -0.72      -0.75      -0.27
O6    1.81   -1.66  -1.77  0.16       0.28       0.17
O7    -0.09  -2.36  -0.87  -0.30      1.04       0.86
H8    0.19   1.72   1.66   1.96       0.34       1.54
H9    -0.61  2.31   0.23   -0.15      -0.26      0.98
H10   -1.57  1.65   1.62   -0.35      0.13       0.34
H11   1.56   0.15   0.17   0.41       0.17       0.51
H12   0.69   0.67   -1.19  0.19       0.72       -0.96
H13   -0.78  -1.98  -0.25  0.85       -0.39      -0.84